## Effects of one substituent (calculated, isolated molecules, 298.15 K, machine-learned potential, ±2 kJ/mol)

### Bond dissociation enthalpy

{"substituent": "ethyl", "molecule": "C#CCC(N)(O)CC", "product": "C#CC[C](O)CC + [NH2]", "bond_dissociation_enthalpy_kj_per_mol": 373}
{"substituent": "allyl", "molecule": "C#CCC(N)(O)CC=C", "product": "C#CC[C](O)CC=C + [NH2]", "bond_dissociation_enthalpy_kj_per_mol": 373}
{"substituent": "H", "molecule": "C#CCC(N)O", "product": "C#CC[CH]O + [NH2]", "bond_dissociation_enthalpy_kj_per_mol": 376}
{"substituent": "methyl", "molecule": "C#CCC(C)(N)O", "product": "C#CC[C](C)O + [NH2]", "bond_dissociation_enthalpy_kj_per_mol": 374}
{"substituent": "2-oxopropyl", "molecule": "C#CCC(N)(O)CC(C)=O", "product": "C#CC[C](O)CC(C)=O + [NH2]", "bond_dissociation_enthalpy_kj_per_mol": 367}

{"substituent": "methylthio", "molecule": "CSC(O)CC(F)(F)F", "product": "CS[C](O)CC(F)(F)F + [H]", "bond_dissociation_enthalpy_kj_per_mol": 380}
{"substituent": "ethyl", "molecule": "CCC(O)CC(F)(F)F", "product": "CC[C](O)CC(F)(F)F + [H]", "bond_dissociation_enthalpy_kj_per_mol": 396}
{"substituent": "hydroxy", "molecule": "OC(O)CC(F)(F)F", "product": "O[C](O)CC(F)(F)F + [H]", "bond_dissociation_enthalpy_kj_per_mol": 395}
{"substituent": "methylsulfonyl", "molecule": "CS(=O)(=O)C(O)CC(F)(F)F", "product": "CS(=O)(=O)[C](O)CC(F)(F)F + [H]", "bond_dissociation_enthalpy_kj_per_mol": 382}
{"substituent": "propargyl", "molecule": "C#CCC(O)CC(F)(F)F", "product": "C#CC[C](O)CC(F)(F)F + [H]", "bond_dissociation_enthalpy_kj_per_mol": 399}

### Deprotonation enthalpy

{"substituent": "cyclopropyl", "molecule": "NC(=O)C(N)C(=O)NCC1CC1", "product": "[NH-]C(C(N)=O)C(=O)NCC1CC1", "deprotonation_enthalpy_kj_per_mol": 1556}
{"substituent": "aminomethyl", "molecule": "NCCNC(=O)C(N)C(N)=O", "product": "[NH-]C(C(N)=O)C(=O)NCCN", "deprotonation_enthalpy_kj_per_mol": 1551}
{"substituent": "fluoro", "molecule": "NC(=O)C(N)C(=O)NCF", "product": "[NH-]C(C(N)=O)C(=O)NCF", "deprotonation_enthalpy_kj_per_mol": 1538}
{"substituent": "methylthio", "molecule": "CSCNC(=O)C(N)C(N)=O", "product": "CSCNC(=O)C([NH-])C(N)=O", "deprotonation_enthalpy_kj_per_mol": 1541}
{"substituent": "phenyl", "molecule": "NC(=O)C(N)C(=O)NCc1ccccc1", "product": "[NH-]C(C(N)=O)C(=O)NCc1ccccc1", "deprotonation_enthalpy_kj_per_mol": 1550}